Acidities, computed (isolated molecules, 298.15 K, machine-learned potential, ±0.02 eV):

CCC1CCNC(=O)C1:

ion formed: atom; deprotonation enthalpy (eV)
CCC1CC[N-]C(=O)C1: N; 15.852
CCC1[CH-]C(=O)NCC1: C; 16.243

CC(=O)OCC(=O)OCCN:

[CH2-]C(=O)OCC(=O)OCCN: C; 15.637
CC(=O)O[CH-]C(=O)OCCN: C; 15.693
CC(=O)OCC(=O)OCC[NH-]: N; 16.827

C#CCC1=CCC1:

[C-]#CCC1=CCC1: C; 16.424

C#CC12CCCC1(C(=O)O)c1ocnc1C2:

C#CC12CCCC1(C(=O)[O-])c1ocnc1C2: O; 14.592
[C-]#CC12CCCC1(C(=O)O)c1ocnc1C2: C; 15.501

CSc1cc(C(F)(F)F)nc(S(C)(=O)=O)n1:

[CH2-]S(=O)(=O)c1nc(SC)cc(C(F)(F)F)n1: C; 15.429

Nc1[nH]ncc1NO:

Nc1[n-]ncc1NO: N; 15.093
[NH-]c1[nH]ncc1NO: N; 15.379
Nc1[nH]ncc1N[O-]: O; 15.751
Nc1[nH]ncc1[N-]O: N; 15.995

CC(Cc1ccco1)OC(=O)CC1CC1:

CC(Cc1ccco1)OC(=O)[CH-]C1CC1: C; 15.900

CC(=O)c1cccc(CCC(C)C)c1:

[CH2-]C(=O)c1cccc(CCC(C)C)c1: C; 15.714